# Enthalpies of isomers (calculated, gas phase, 298.15 K)

## C11H16N4 (±0.2 kcal/mol)

isomer: ΔH relative to the lowest isomer listed (kcal/mol)
- CN(C)C1(/C=N/c2ccnnc2)CCC1: 0.0
- CN(C)C1(/C=N\c2ccnnc2)CCC1: 4.8

## C10H9NO (±0.2 kcal/mol)

- N#CC/C=C/c1cccc(O)c1: 0.0
- N#CC/C=C\c1cccc(O)c1: 1.5

## C7H12F3NO2 (±0.2 kcal/mol)

- CC(C)(C)/C(COC(F)(F)F)=N/O: 0.0
- CC(C)(C)/C(COC(F)(F)F)=N\O: 1.4

## C2H3N5O3 (±0.5 kcal/mol)

- O=C(O)n1nnc(NO)n1: 0.0
- NC(=O)ONc1nnon1: 22.1
- O=[N+]([O-])c1nnn(CO)n1: 46.7
- O/N=C\N(O)c1nnon1: 82.1